**Conformers of CC(=O)Nc1ccc(/N=N/c2nnon2)cc1CO (computed, gas phase, atoms numbered as in the SMILES, hydrogens last, ±0.1 kcal/mol)**

conformer	shape	relative energy (kcal/mol)
1	C1-C2-N4-C5 180°; C2-N4-C5-C6 -15°; C7-C8-N9-N10 -178°; N9-N10-C11-N12 0°; C16-C17-C18-O19 -126°; hydrogen bond N4-H···O19 2.01 Å	0.00
2	C1-C2-N4-C5 180°; C2-N4-C5-C6 -15°; C7-C8-N9-N10 0°; N9-N10-C11-N12 0°; C16-C17-C18-O19 -126°; hydrogen bond N4-H···O19 2.01 Å	0.21
3	C1-C2-N4-C5 -178°; C2-N4-C5-C6 14°; C7-C8-N9-N10 -1°; N9-N10-C11-N12 160°; C16-C17-C18-O19 126°; hydrogen bond N4-H···O19 2.02 Å	1.37
4	C1-C2-N4-C5 176°; C2-N4-C5-C6 -18°; C7-C8-N9-N10 2°; N9-N10-C11-N12 -160°; C16-C17-C18-O19 -126°; hydrogen bond N4-H···O19 1.98 Å	2.63
5	C1-C2-N4-C5 8°; C2-N4-C5-C6 36°; C7-C8-N9-N10 -180°; N9-N10-C11-N12 4°; C16-C17-C18-O19 121°; hydrogen bond N4-H···O19 2.10 Å	4.01